Distorted molecules: calculated positions (bohr), displacements from the relaxed shape (bohr), forces (hartree/bohr, ±0.00018) and work on the way back, half of force times distance (hartree); atoms in the order of the SMILES, hydrogens last

## CC(=O)CCCC(=O)O

19
positions, displacements, forces, work
C 1.608 5.227 -0.429 0.023 0.034 -0.244 -0.1501 -0.1000 0.2150 0.0297
C 2.320 2.455 -0.257 0.232 0.066 -0.066 -0.0390 -0.0428 -0.0378 0.0047
O 3.684 1.336 -1.842 0.122 -0.098 -0.180 -0.0226 0.0373 0.0467 0.0074
C 0.658 0.954 1.644 0.002 0.104 -0.101 0.0676 -0.0164 0.0577 0.0037
C 1.241 -2.021 1.545 0.215 -0.032 0.060 -0.0048 0.0756 0.0168 0.0012
C -0.133 -2.989 -0.514 0.038 0.100 0.372 -0.0839 -0.0028 -0.1173 0.0236
C -3.228 -3.114 -0.912 -0.220 -0.136 -0.052 0.1244 0.0511 0.1714 0.0216
O -4.414 -2.301 1.022 -0.102 -0.030 0.156 -0.0107 -0.0292 -0.0867 0.0058
O -3.753 -4.099 -3.037 0.247 -0.297 0.023 -0.1193 0.0301 0.0005 0.0192
H 1.724 5.865 1.789 -0.129 -0.099 0.083 0.0089 -0.0085 -0.0513 0.0023
H 2.853 5.849 -1.329 0.020 -0.285 0.185 0.1792 0.1222 -0.1456 0.0291
H -0.347 5.762 -0.647 0.030 0.223 0.060 -0.0033 -0.0091 -0.0200 0.0017
H -1.418 1.258 1.392 -0.076 -0.092 -0.260 0.0206 0.0023 0.0062 0.0017
H 1.450 1.549 3.838 0.154 0.058 0.235 -0.0309 -0.0062 -0.0607 0.0097
H 3.156 -2.716 1.590 0.113 -0.316 0.152 0.0117 0.0143 -0.0098 0.0023
H 0.529 -2.682 3.233 0.301 0.236 0.094 -0.0233 -0.0187 0.0389 0.0039
H 0.275 -4.822 -0.865 -0.067 0.251 0.251 0.0175 -0.0681 -0.0085 0.0102
H 0.138 -2.251 -2.512 -0.366 -0.119 0.069 0.0201 0.0071 0.0266 0.0032
H -5.679 -3.408 -2.638 0.132 0.284 0.236 0.0379 -0.0384 -0.0421 0.0079

Sum of the work: 0.1888 hartree. Energy above the relaxed shape: 0.1893 hartree

## COC(=O)CCCC(=O)O

20
positions, displacements, forces, work
C -6.256 -2.441 1.874 0.000 0.000 0.000 -0.0001 0.0001 0.0000 0.0000
O -4.358 -0.627 2.529 0.000 0.000 0.000 -0.0002 0.0000 0.0004 0.0000
C -2.660 -0.174 0.700 0.000 0.000 0.000 0.0005 -0.0003 -0.0010 0.0000
O -2.694 -1.216 -1.325 0.000 0.000 0.000 -0.0003 0.0004 0.0005 0.0000
C -0.777 1.799 1.518 0.000 0.000 0.000 -0.0002 0.0001 0.0008 0.0000
C 1.320 2.226 -0.395 0.000 0.000 0.000 0.0013 -0.0002 -0.0001 0.0000
C 3.073 -0.034 -0.625 0.000 0.000 0.000 -0.0026 -0.0067 0.0049 0.0000
C 5.204 0.435 -2.436 0.000 0.000 0.000 -0.0368 -0.1580 0.0984 0.0000
O 5.552 2.205 -3.495 -0.031 -0.154 0.092 0.0333 0.1817 -0.1070 0.0194
O 6.721 -1.606 -2.651 0.000 0.000 0.000 0.0071 -0.0169 0.0022 0.0000
H -7.474 -2.578 3.515 0.000 0.000 0.000 0.0001 0.0001 -0.0002 0.0000
H -5.394 -4.256 1.455 0.000 0.000 0.000 0.0001 -0.0001 -0.0001 0.0000
H -7.313 -1.803 0.233 0.000 0.000 0.000 0.0000 -0.0001 0.0001 0.0000
H -1.838 3.536 1.845 0.000 0.000 0.000 0.0000 0.0000 -0.0001 0.0000
H -0.029 1.238 3.358 0.000 0.000 0.000 0.0000 0.0001 -0.0005 0.0000
H 2.412 3.881 0.160 0.000 0.000 0.000 -0.0003 0.0000 0.0001 0.0000
H 0.505 2.642 -2.237 0.000 0.000 0.000 -0.0004 0.0002 -0.0003 0.0000
H 2.051 -1.701 -1.274 0.000 0.000 0.000 -0.0002 0.0002 0.0006 0.0000
H 3.910 -0.530 1.196 0.000 0.000 0.000 -0.0008 0.0000 0.0004 0.0000
H 8.016 -1.150 -3.851 0.000 0.000 0.000 -0.0004 -0.0007 0.0008 0.0000

Sum of the work: 0.0194 hartree. Energy above the relaxed shape: 0.0174 hartree

## C=CC[C@@H]1CC[C@H](c2ccc(Cl)cc2)C1=O

31
positions, displacements, forces, work
C 0.640 3.749 4.671 0.000 0.000 0.000 0.0003 0.0001 0.0003 0.0000
C -0.877 3.308 2.712 0.000 0.000 0.000 -0.0001 0.0001 0.0003 0.0000
C -3.522 2.324 2.927 0.000 0.000 0.000 0.0001 -0.0003 -0.0004 0.0000
C -3.878 -0.215 1.585 0.000 0.000 0.000 -0.0004 -0.0006 -0.0002 0.0000
C -2.240 -2.413 2.500 0.000 0.000 0.000 0.0004 0.0004 -0.0002 0.0000
C -1.945 -4.102 0.157 0.000 0.000 0.000 -0.0005 0.0004 0.0001 0.0000
C -1.632 -2.251 -2.038 0.000 0.000 0.000 0.0006 -0.0012 0.0023 0.0000
C 1.022 -1.234 -2.446 0.000 0.000 0.000 -0.0157 -0.0092 0.0059 0.0000
C 3.067 -1.897 -0.930 0.000 0.000 0.000 0.0002 -0.0010 0.0012 0.0000
C 5.458 -0.887 -1.357 0.000 0.000 0.000 0.0114 -0.0067 0.0123 0.0000
C 5.798 0.813 -3.319 0.000 0.000 0.000 0.0580 -0.0391 0.0676 0.0000
Cl 8.765 2.085 -3.859 0.000 0.000 0.000 -0.0093 0.0004 -0.0037 0.0000
C 3.730 1.246 -4.556 -0.059 -0.266 0.302 0.0397 0.1522 -0.1726 0.0475
C 1.420 0.487 -4.410 0.000 0.000 0.000 -0.0815 -0.0519 0.0357 0.0000
C -3.317 -0.031 -1.238 0.000 0.000 0.000 0.0003 -0.0003 0.0010 0.0000
O -4.075 1.617 -2.619 0.000 0.000 0.000 0.0002 0.0002 -0.0006 0.0000
H 2.534 4.465 4.409 0.000 0.000 0.000 -0.0003 -0.0001 0.0001 0.0000
H 0.013 3.420 6.592 0.000 0.000 0.000 0.0001 0.0000 -0.0002 0.0000
H -0.185 3.665 0.814 0.000 0.000 0.000 0.0000 0.0001 -0.0003 0.0000
H -4.036 2.127 4.913 0.000 0.000 0.000 0.0000 0.0000 0.0003 0.0000
H -4.828 3.671 2.069 0.000 0.000 0.000 -0.0001 0.0003 -0.0001 0.0000
H -5.874 -0.750 1.709 0.000 0.000 0.000 0.0003 0.0002 -0.0001 0.0000
H -0.406 -1.691 3.105 0.000 0.000 0.000 -0.0002 -0.0002 0.0000 0.0000
H -3.079 -3.412 4.090 0.000 0.000 0.000 -0.0001 0.0000 0.0001 0.0000
H -3.678 -5.181 -0.132 0.000 0.000 0.000 -0.0005 -0.0004 0.0001 0.0000
H -0.406 -5.455 0.311 0.000 0.000 0.000 0.0002 -0.0001 0.0000 0.0000
H -2.331 -2.991 -3.827 0.000 0.000 0.000 0.0001 -0.0001 -0.0003 0.0000
H 2.836 -3.212 0.614 0.000 0.000 0.000 -0.0001 0.0002 -0.0003 0.0000
H 7.038 -1.408 -0.175 0.000 0.000 0.000 -0.0004 -0.0018 0.0020 0.0000
H 4.086 2.839 -6.382 0.000 0.000 0.000 -0.0093 -0.0449 0.0515 0.0000
H -0.158 1.046 -5.583 0.000 0.000 0.000 0.0065 0.0033 -0.0017 0.0000

Sum of the work: 0.0475 hartree. Energy above the relaxed shape: 0.0522 hartree

## C/N=C(/Cc1ccc(C(F)(F)F)cc1)P(C)C

32
positions, displacements, forces, work
C -1.104 -5.780 4.477 -0.179 0.021 -0.190 0.1240 0.0889 0.2069 0.0298
N -1.744 -3.187 4.272 -0.043 0.009 -0.033 0.0239 -0.0281 0.0706 0.0018
C -2.379 -2.524 2.174 0.050 -0.088 0.043 -0.0423 0.0585 -0.0781 0.0053
C -3.180 0.230 1.869 -0.039 -0.098 -0.069 0.0415 0.0071 0.0377 0.0025
C -0.953 1.809 0.878 0.060 -0.097 0.010 0.0052 0.0218 0.0030 0.0009
C -1.457 3.730 -1.010 -0.020 0.096 0.064 0.0274 -0.0417 0.0280 0.0014
C 0.513 5.134 -1.955 -0.009 0.037 0.075 0.0289 -0.0099 0.0124 -0.0002
C 3.026 4.836 -1.094 0.087 -0.004 -0.057 -0.1068 -0.0641 0.0460 0.0058
C 4.942 6.226 -2.069 -0.121 -0.127 0.073 0.1203 0.1071 -0.0572 0.0162
F 6.114 5.290 -4.249 0.106 0.034 -0.023 -0.0248 0.0080 0.0280 0.0015
F 6.974 6.673 -0.468 -0.009 0.050 0.056 -0.0290 -0.0139 -0.0130 0.0006
F 4.180 8.727 -2.735 -0.134 0.057 0.084 0.0066 -0.0453 0.0062 0.0015
C 3.364 3.113 0.879 -0.029 -0.022 -0.032 0.0550 0.0098 0.0079 0.0010
C 1.596 1.622 1.967 0.173 -0.058 0.114 -0.0848 0.0154 -0.0502 0.0106
P -2.598 -4.635 -0.479 0.032 -0.090 0.192 -0.0100 0.0188 -0.0568 0.0065
C 0.717 -4.603 -1.493 -0.028 0.054 0.027 0.0221 -0.0643 0.0178 0.0018
C -3.759 -2.290 -3.147 -0.001 0.119 0.012 0.0020 -0.0471 0.0234 0.0027
H -1.614 -6.333 6.555 -0.040 0.087 0.037 0.0028 -0.0001 -0.0422 0.0008
H 1.238 -5.968 4.666 0.103 -0.075 -0.008 -0.0563 0.0084 -0.0066 0.0032
H -1.514 -6.959 3.267 0.129 0.142 0.038 -0.0560 -0.1168 -0.1259 0.0143
H -3.642 0.874 3.833 -0.070 -0.091 -0.017 0.0058 -0.0033 -0.0145 -0.0001
H -4.807 0.542 0.796 0.020 -0.038 0.012 -0.0227 0.0005 -0.0219 0.0004
H -3.247 3.865 -1.916 0.073 0.023 -0.071 -0.0135 0.0013 0.0013 0.0005
H 0.209 6.427 -3.398 0.037 -0.007 0.136 -0.0082 0.0227 -0.0239 0.0019
H 5.247 2.965 1.707 -0.022 0.009 0.014 -0.0013 0.0027 -0.0057 0.0000
H 1.918 0.373 3.459 0.155 0.014 0.083 0.0080 -0.0165 0.0196 -0.0013
H 1.545 -2.849 -1.777 -0.013 -0.074 -0.066 0.0112 0.0390 0.0026 0.0016
H 1.941 -5.736 -0.055 0.150 -0.032 0.038 -0.0207 0.0212 -0.0232 0.0023
H 1.023 -5.591 -3.311 0.095 0.070 -0.002 -0.0101 -0.0007 0.0087 0.0005
H -5.732 -1.926 -2.815 -0.010 -0.034 0.002 -0.0064 0.0062 -0.0003 0.0001
H -3.599 -3.418 -4.851 0.100 0.046 0.077 -0.0008 -0.0015 -0.0037 0.0002
H -2.635 -0.646 -3.357 -0.017 0.064 0.009 0.0094 0.0158 0.0030 -0.0004

Sum of the work: 0.1137 hartree. Energy above the relaxed shape: 0.1105 hartree